Electron affinities of radicals (computed, isolated molecules, 298.15 K, from a machine-learned potential, ±0.5 kcal/mol)

radical               anion                  electron affinity (kcal/mol)
CS(=O)[C]1C2C=CC12    CS(=O)[C-]1C2C=CC12    42.7
[CH2]S(=O)C1C2C=CC21  [CH2-]S(=O)C1C2C=CC21  43.8
NCC[C](C=O)C=O        NCC[C-](C=O)C=O        67.5